Isomers, calculated (isolated molecules, 298.15 K)

C6H9F3N2O (±0.2 kcal/mol)

isomer: relative enthalpy (kcal/mol)
CC(=O)NC/N=C\CC(F)(F)F: 2.4
CC(=O)NC/N=C/CC(F)(F)F: 0.0

C6H7F4N (±0.2 kcal/mol)

C=C[C@@H](F)N/C=C\C(F)(F)F: 0.4
C=C[C@@H](F)N/C=C/C(F)(F)F: 0.0

C22H36O2 (±0.3 kcal/mol)

O=C(C1CCCCC1)[C@@H]1CCO[C@@H]2CCCCC[C@@]23CCCC[C@H]13: 6.1
O=C(C1CCCCC1)[C@@H]1CCO[C@@H]2CCCCC[C@@]23CCCC[C@@H]13: 4.9
O=C(C1CCCCC1)[C@@H]1CCO[C@@H]2CCCCC[C@]23CCCC[C@H]13: 3.0
O=C(C1CCCCC1)[C@@H]1CCO[C@@H]2CCCCC[C@]23CCCC[C@@H]13: 0.0

C14H27N3O6S (±0.3 kcal/mol)

CC[C@@H](C[C@](N)(OC)C(N)=O)O[C@H]1CO[C@](NC(C)=O)(SC)OC1: 0.0
CC[C@@H](C[C@@](N)(OC)C(N)=O)O[C@H]1CO[C@@](NC(C)=O)(SC)OC1: 0.0

C5H10O2S2 (±0.19 kcal/mol)

C/C(=C/[S@@](C)=O)[S@](C)=O: 2.6
C/C(=C/[S@@](C)=O)[S@@](C)=O: 2.2
C/C(=C\[S@@](C)=O)[S@](C)=O: 0.2
C/C(=C\[S@@](C)=O)[S@@](C)=O: 0.0

C10H17O4PS (±0.3 kcal/mol)

COC(=O)[C@@H]1CCS[C@@H]([P@](C)C/C=C\O)O1: 3.1
COC(=O)[C@@H]1CCS[C@@H]([P@](C)C/C=C/O)O1: 2.5
COC(=O)[C@@H]1CCS[C@H]([P@@](C)C/C=C/O)O1: 2.1
COC(=O)[C@@H]1CCS[C@H]([P@@](C)C/C=C\O)O1: 0.0

C7H16O2Si2 (±0.5 kcal/mol)

C[Si](C)(C)[C@@H](O)/C=C/C(=O)[SiH3]: 25.0
C[Si](C)(C)CC(=O)/C=C(\O)[SiH3]: 0.1
C[Si](C)(C)/C(O)=C/C(=O)C[SiH3]: 0.0

C13H19NO2S2 (±0.3 kcal/mol)

C[C@@H](c1ccccc1)[C@H]1SCCC[C@H]1S(N)(=O)=O: 1.7
C[C@@H](c1ccccc1)[C@@H]1SCCC[C@H]1S(N)(=O)=O: 1.0
C[C@@H](c1ccccc1)[C@H]1SCCC[C@@H]1S(N)(=O)=O: 0.5
C[C@@H](c1ccccc1)[C@@H]1SCCC[C@@H]1S(N)(=O)=O: 0.0